# Enthalpies of isomers, calculated (gas phase, 298.15 K)

## C14H13FO (±0.7 kcal/mol)

isomer: enthalpy above the lowest of these (kcal/mol)
O[C@@H](Cc1ccccc1)c1ccc(F)cc1: 0.0
C#CCC(=C)CO/C=C\c1ccc(F)cc1: 75.0

## C8H13NO (±0.2 kcal/mol)

CC(C)(C)CO/C=C/C#N: 0.0
CC(C)(C)CO/C=C\C#N: 1.4

## C13H19ClF3NO (±0.3 kcal/mol)

C=CC[C@@H]1C[C@@H]2O[C@H](C(F)(F)F)[C@@H](NC)C[C@@H]2[C@H]1Cl: 0.0
C=CC[C@@H]1C[C@@H]2O[C@@H](C(F)(F)F)[C@@H](NC)C[C@@H]2[C@H]1Cl: 2.1
C=CC[C@@H]1C[C@@H]2O[C@@H](C(F)(F)F)[C@H](NC)C[C@@H]2[C@@H]1Cl: 3.5
C=CC[C@@H]1C[C@@H]2O[C@@H](C(F)(F)F)[C@@H](NC)C[C@@H]2[C@@H]1Cl: 3.6